Computed forces (±0.009 eV/Å), one bond to hydrogen stretched or pressed. Atoms in the order of the SMILES, hydrogens last

molecule	bond	relaxed length (Å)	length (Å)	force on H, away from its neighbour (eV/Å)	energy above the relaxed shape (eV)
C=C(C)C(=S)Cc1ccc(N)cc1	N11–H23	1.00	1.20	-4.94	0.61